Acidities (calculated, isolated molecules, 298.15 K, machine-learned potential, ±0.02 eV)

Fc1ccc(NC(=S)NC(F)F)cc1

| ion formed | atom | deprotonation enthalpy (eV) |
| --- | --- | --- |
| Fc1ccc(NC(=S)[N-]C(F)F)cc1 | N | 14.047 |
| Fc1ccc([N-]C(=S)NC(F)F)cc1 | N | 14.158 |

FC(F)(F)c1cnccc1S

| ion formed | atom | deprotonation enthalpy (eV) |
| --- | --- | --- |
| FC(F)(F)c1cnccc1[S-] | S | 14.066 |

CONC1CCC2NCc3[nH]nnc3C21CN

| ion formed | atom | deprotonation enthalpy (eV) |
| --- | --- | --- |
| CONC1CCC2NCc3[n-]nnc3C21CN | N | 14.568 |
| CONC1CCC2[N-]Cc3[nH]nnc3C21CN | N | 16.239 |
| CO[N-]C1CCC2NCc3[nH]nnc3C12CN | N | 16.329 |
| CONC1CCC2NCc3[nH]nnc3C21C[NH-] | N | 16.552 |

CCC(N)CN(C)C

| ion formed | atom | deprotonation enthalpy (eV) |
| --- | --- | --- |
| CCC([NH-])CN(C)C | N | 17.088 |

N#CC1CCCC1OO

| ion formed | atom | deprotonation enthalpy (eV) |
| --- | --- | --- |
| N#CC1CCCC1O[O-] | O | 15.426 |
| N#C[C-]1CCCC1OO | C | 15.533 |

CC(C)c1ccc(N)cn1

| ion formed | atom | deprotonation enthalpy (eV) |
| --- | --- | --- |
| CC(C)c1ccc([NH-])cn1 | N | 15.704 |

N#CCCC(F)F

| ion formed | atom | deprotonation enthalpy (eV) |
| --- | --- | --- |
| N#C[CH-]CC(F)F | C | 15.799 |

O=C(Oc1ccccc1)c1cc(Cl)cc2ccc(C=NO)cc12

| ion formed | atom | deprotonation enthalpy (eV) |
| --- | --- | --- |
| O=C(Oc1ccccc1)c1cc(Cl)cc2ccc(C=N[O-])cc12 | O | 14.920 |

O=C(CBr)c1cccc(Cl)c1

| ion formed | atom | deprotonation enthalpy (eV) |
| --- | --- | --- |
| O=C([CH-]Br)c1cccc(Cl)c1 | C | 15.023 |

NS(=O)(=O)C1CCCCC1N=Cc1cnsc1

| ion formed | atom | deprotonation enthalpy (eV) |
| --- | --- | --- |
| [NH-]S(=O)(=O)C1CCCCC1N=Cc1cnsc1 | N | 14.832 |
| NS(=O)(=O)[C-]1CCCCC1N=Cc1cnsc1 | C | 15.695 |